Interaction energies of CC(CN)CN and c1cc[nH]c1 (pyrrole), N···H (computed, gas phase, molecules kept rigid in the shapes that they have in contact, zero with the same shapes far apart, from a machine-learned potential, ±0.4 kJ/mol):

distance (Å)	interaction energy (kJ/mol)
1.65	-24
1.85	-41
2.05	-45
2.25	-43
2.45	-38
2.75	-30
3.05	-23
3.55	-14
4.05	-9
5.05	-3
6.05	-1
8.05	0